**Conformers, computed (gas phase, atoms numbered as in the SMILES, hydrogens last, from a machine-learned potential, ±0.1 kcal/mol)**

**C/N=C\CCC(C)=O**

conformer: shape | relative energy (kcal/mol)
- 1: N2-C3-C4-C5 80°; C3-C4-C5-C6 68°; C4-C5-C6-C7 -171° | 0.00
- 2: N2-C3-C4-C5 -80°; C3-C4-C5-C6 -67°; C4-C5-C6-C7 175° | 0.02
- 3: N2-C3-C4-C5 103°; C3-C4-C5-C6 174°; C4-C5-C6-C7 176° | 0.22
- 4: N2-C3-C4-C5 -100°; C3-C4-C5-C6 -177°; C4-C5-C6-C7 -177° | 0.30

**C/N=C/CCN**

- 1: N2-C3-C4-C5 0°; C3-C4-C5-N6 67°; C4-C5-N6-H15 171° | 0.00
- 2: N2-C3-C4-C5 -105°; C3-C4-C5-N6 66°; C4-C5-N6-H15 -52° | 1.40
- 3: N2-C3-C4-C5 -1°; C3-C4-C5-N6 178°; C4-C5-N6-H15 67° | 1.62
- 4: N2-C3-C4-C5 133°; C3-C4-C5-N6 -56°; C4-C5-N6-H15 -177° | 1.86
- 5: N2-C3-C4-C5 -114°; C3-C4-C5-N6 -176°; C4-C5-N6-H15 179° | 1.93

**C/N=C\CCN**

- 1: N2-C3-C4-C5 108°; C3-C4-C5-N6 -65°; C4-C5-N6-H15 -176° | 0.00
- 2: N2-C3-C4-C5 178°; C3-C4-C5-N6 -64°; C4-C5-N6-H15 -68° | 0.55
- 3: N2-C3-C4-C5 112°; C3-C4-C5-N6 -64°; C4-C5-N6-H15 56° | 0.59
- 4: N2-C3-C4-C5 94°; C3-C4-C5-N6 178°; C4-C5-N6-H15 -64° | 0.96
- 5: N2-C3-C4-C5 -102°; C3-C4-C5-N6 -175°; C4-C5-N6-H15 177° | 1.12